# Conformers, calculated (isolated molecules, atoms numbered as in the SMILES, hydrogens last, from a machine-learned potential, ±0.004 eV)

## CN(C)/C=C\C=C/C(=O)O

conformer	shape	energy above the lowest (eV)
1	C1-N2-C4-C5 -1°; C4-C5-C6-C7 -179°; C6-C7-C8-O9 0°; C7-C8-O10-H21 -180°	0.000
2	C1-N2-C4-C5 172°; C4-C5-C6-C7 172°; C6-C7-C8-O9 -2°; C7-C8-O10-H21 180°	0.063
3	C1-N2-C4-C5 1°; C4-C5-C6-C7 -178°; C6-C7-C8-O9 -179°; C7-C8-O10-H21 180°	0.071

## CS[C@@H](C/C(N)=N/O)[C@@](C)(CF)n1nccc1O

conformer	shape	energy above the lowest (eV)
1	C1-S2-C3-C4 95°; S2-C3-C4-C5 -60°; C3-C4-C5-N6 95°; C4-C5-N6-H25 -28°; C5-N7-O8-H27 177°	0.000
2	C1-S2-C3-C4 133°; S2-C3-C4-C5 -84°; C3-C4-C5-N6 53°; C4-C5-N6-H25 21°; C5-N7-O8-H27 179°	0.044
3	C1-S2-C3-C4 147°; S2-C3-C4-C5 -178°; C3-C4-C5-N6 63°; C4-C5-N6-H25 24°; C5-N7-O8-H27 176°	0.049
4	C1-S2-C3-C4 -36°; S2-C3-C4-C5 -66°; C3-C4-C5-N6 143°; C4-C5-N6-H25 164°; C5-N7-O8-H27 -178°	0.123
5	C1-S2-C3-C4 -37°; S2-C3-C4-C5 -70°; C3-C4-C5-N6 155°; C4-C5-N6-H25 -27°; C5-N7-O8-H27 -173°	0.144

## CS[C@@H](C/C(N)=N/O)[C@](C)(CF)n1nccc1O

conformer	shape	energy above the lowest (eV)
1	C1-S2-C3-C4 127°; S2-C3-C4-C5 68°; C3-C4-C5-N6 -62°; C4-C5-N6-H25 -169°; C5-N7-O8-H27 -177°	0.000
2	C1-S2-C3-C4 135°; S2-C3-C4-C5 -85°; C3-C4-C5-N6 54°; C4-C5-N6-H25 166°; C5-N7-O8-H27 175°	0.022
3	C1-S2-C3-C4 143°; S2-C3-C4-C5 -174°; C3-C4-C5-N6 63°; C4-C5-N6-H25 -22°; C5-N7-O8-H27 -179°	0.067
4	C1-S2-C3-C4 97°; S2-C3-C4-C5 -62°; C3-C4-C5-N6 93°; C4-C5-N6-H25 -167°; C5-N7-O8-H27 178°	0.085
5	C1-S2-C3-C4 -56°; S2-C3-C4-C5 60°; C3-C4-C5-N6 67°; C4-C5-N6-H25 22°; C5-N7-O8-H27 176°; hydrogen bond N6-H···N14 2.06 Å	0.118

## CS[C@@H](C/C(N)=N\O)[C@](C)(CF)n1nccc1O

conformer	shape	energy above the lowest (eV)
1	C1-S2-C3-C4 101°; S2-C3-C4-C5 -64°; C3-C4-C5-N6 104°; C4-C5-N6-H25 -170°; C5-N7-O8-H27 -171°	0.000
2	C1-S2-C3-C4 66°; S2-C3-C4-C5 180°; C3-C4-C5-N6 61°; C4-C5-N6-H25 -174°; C5-N7-O8-H27 -168°; hydrogen bond O18-H···N7 2.04 Å	0.020
3	C1-S2-C3-C4 100°; S2-C3-C4-C5 -63°; C3-C4-C5-N6 105°; C4-C5-N6-H25 -170°; C5-N7-O8-H27 -175°	0.026
4	C1-S2-C3-C4 134°; S2-C3-C4-C5 -71°; C3-C4-C5-N6 107°; C4-C5-N6-H25 -46°; C5-N7-O8-H27 -179°	0.067
5	C1-S2-C3-C4 125°; S2-C3-C4-C5 57°; C3-C4-C5-N6 -80°; C4-C5-N6-H25 169°; C5-N7-O8-H27 175°	0.072

## COC(=O)NNCCO/N=C(/C)n1nnnc1OC

conformer	shape	energy above the lowest (eV)
1	C1-O2-C3-O4 -1°; O2-C3-N5-N6 168°; C3-N5-N6-C7 90°; N5-N6-C7-C8 68°; N6-C7-C8-O9 62°	0.000
2	C1-O2-C3-O4 -2°; O2-C3-N5-N6 170°; C3-N5-N6-C7 85°; N5-N6-C7-C8 -173°; N6-C7-C8-O9 -67°	0.020
3	C1-O2-C3-O4 -1°; O2-C3-N5-N6 170°; C3-N5-N6-C7 86°; N5-N6-C7-C8 78°; N6-C7-C8-O9 -178°	0.037
4	C1-O2-C3-O4 -1°; O2-C3-N5-N6 163°; C3-N5-N6-C7 100°; N5-N6-C7-C8 -72°; N6-C7-C8-O9 -63°	0.042

## COC(=O)NNCCO/N=C(\C)n1nnnc1OC

conformer	shape	energy above the lowest (eV)
1	C1-O2-C3-O4 -1°; O2-C3-N5-N6 165°; C3-N5-N6-C7 106°; N5-N6-C7-C8 -63°; N6-C7-C8-O9 -64°	0.000
2	C1-O2-C3-O4 6°; O2-C3-N5-N6 -167°; C3-N5-N6-C7 58°; N5-N6-C7-C8 76°; N6-C7-C8-O9 -82°	0.003
3	C1-O2-C3-O4 -5°; O2-C3-N5-N6 -6°; C3-N5-N6-C7 -67°; N5-N6-C7-C8 -74°; N6-C7-C8-O9 161°	0.018
4	C1-O2-C3-O4 -1°; O2-C3-N5-N6 169°; C3-N5-N6-C7 85°; N5-N6-C7-C8 72°; N6-C7-C8-O9 66°	0.042
5	C1-O2-C3-O4 -2°; O2-C3-N5-N6 14°; C3-N5-N6-C7 -101°; N5-N6-C7-C8 64°; N6-C7-C8-O9 180°	0.156